**Geometry, calculated (isolated molecules, Å, at the energy minimum)**

41
C10H20N4O6S
S 2.376 -1.095 -0.838
O -1.320 -2.484 0.474
H 0.930 -2.058 1.010
N 1.747 1.050 1.109
H -2.874 -1.648 -0.607
H 0.606 0.228 2.729
H -1.640 -0.508 0.932
O -1.488 -0.423 3.478
N 2.333 -0.855 2.583
H 1.693 1.890 1.673
C 0.344 0.960 -2.133
C 1.270 -0.130 1.944
C -2.666 -2.500 0.046
O -1.788 1.209 -3.140
C -1.009 -1.340 1.256
H 2.083 2.484 -3.327
H 0.673 2.424 -4.417
H -0.116 -1.018 -2.162
H -0.352 2.796 0.536
O 1.096 1.684 -1.222
C 0.462 -1.074 0.968
H -3.363 -2.482 0.889
H -2.813 -3.423 -0.507
H 2.767 -0.290 3.301
H -0.782 1.402 1.537
N -0.138 -0.248 -1.508
H -0.441 -2.130 3.186
H -2.158 -2.278 2.810
O -0.895 3.020 -2.343
H -1.374 1.520 -0.124
H 2.120 1.464 -4.790
N -0.912 1.822 -2.559
C 0.737 -0.390 -0.366
H 2.761 -0.117 -1.664
H -2.380 -0.113 3.316
C -1.290 -1.620 2.733
C -0.529 1.720 0.529
C 0.779 1.075 0.057
C 1.498 1.853 -3.993
H 3.045 -1.078 1.897
O 1.010 0.701 -3.294
SMILES: CO[C@@H](CO)[C@@H]1[C@@H](N)N[C@@]2(C)O[C@](OC)([N+](=O)[O-])N[C@]12S